# Calculated conformers (isolated molecules, atoms numbered as in the SMILES, hydrogens last, machine-learned potential, ±0.4 kJ/mol)

## FC(F)[C@@H]1CN[C@@H](CCC2CC2)C1

| conformer | shape | ΔE (kJ/mol) |
| --- | --- | --- |
| 1 | F1-C2-C4-C5 60°; N6-C7-C8-C9 -65°; C7-C8-C9-C10 -178°; C8-C9-C10-C11 155° | 0.00 |
| 2 | F1-C2-C4-C5 -59°; N6-C7-C8-C9 -179°; C7-C8-C9-C10 179°; C8-C9-C10-C11 83° | 0.14 |
| 3 | F1-C2-C4-C5 -60°; N6-C7-C8-C9 -179°; C7-C8-C9-C10 179°; C8-C9-C10-C11 -155° | 0.35 |
| 4 | F1-C2-C4-C5 -59°; N6-C7-C8-C9 -63°; C7-C8-C9-C10 -63°; C8-C9-C10-C11 91° | 0.37 |
| 5 | F1-C2-C4-C5 -60°; N6-C7-C8-C9 -60°; C7-C8-C9-C10 -60°; C8-C9-C10-C11 -80° | 0.83 |

## FC(F)[C@@H]1CN[C@@H]2CCC[C@@H]2C1

| conformer | shape | ΔE (kJ/mol) |
| --- | --- | --- |
| 1 | F1-C2-C4-C5 178° | 0.00 |
| 2 | F1-C2-C4-C5 -58° | 2.47 |
| 3 | F1-C2-C4-C5 55° | 2.95 |
| 4 | F1-C2-C4-C5 -57° | 3.34 |
| 5 | F1-C2-C4-C5 -59° | 3.42 |

## FC(F)[C@@H]1CN[C@@H]2CCC[C@H]2C1

| conformer | shape | ΔE (kJ/mol) |
| --- | --- | --- |
| 1 | F1-C2-C4-C5 -61°; C2 on C4 axial; C8 on C7 equatorial; C10 on C11 equatorial | 0.00 |
| 2 | F1-C2-C4-C5 180° | 17.08 |
| 3 | F1-C2-C4-C5 180° | 20.37 |